Enthalpies of homolysis (computed, isolated molecules, 298.15 K, machine-learned potential, ±0.02 eV)

**CS(=O)(=O)c1nc(Cc2ccccc2)c[nH]1**

| bond | radicals formed | enthalpy of homolysis (eV) |
| --- | --- | --- |
| C-S | [CH3] + O=[S](=O)c1nc(Cc2ccccc2)c[nH]1 | 3.206 |
| C-H | CS(=O)(=O)c1nc([CH]c2ccccc2)c[nH]1 + [H] | 3.619 |
| C-S | C[S](=O)=O + [c]1nc(Cc2ccccc2)c[nH]1 | 3.696 |
| C-C | [CH2]c1c[nH]c(S(C)(=O)=O)n1 + [c]1ccccc1 | 4.042 |
| C-C | CS(=O)(=O)c1n[c]c[nH]1 + [CH2]c1ccccc1 | 4.265 |
| N-H | CS(=O)(=O)C1=NC(Cc2ccccc2)=C[N]1 + [H] | 4.279 |
| C-H | [CH2]S(=O)(=O)c1nc(Cc2ccccc2)c[nH]1 + [H] | 4.533 |
| C-H | CS(=O)(=O)c1nc(Cc2c[c]ccc2)c[nH]1 + [H] | 4.886 |
| C-H | CS(=O)(=O)c1nc(Cc2[c]cccc2)c[nH]1 + [H] | 4.895 |
| C-H | CS(=O)(=O)c1nc(Cc2cc[c]cc2)c[nH]1 + [H] | 4.899 |
| C-H | CS(=O)(=O)c1nc(Cc2ccccc2)[c][nH]1 + [H] | 5.261 |

**C=CC(=O)C=CCO**

| bond | radicals formed | enthalpy of homolysis (eV) |
| --- | --- | --- |
| C-H | C=CC(=O)C=C[CH]O + [H] | 3.266 |
| C-O | [CH2]C=CC(=O)C=C + [OH] | 3.280 |
| C-C | [CH]=C + O=[C]C=CCO | 4.100 |
| C-C | C=C[C]=O + [CH]=CCO | 4.159 |
| C-C | [CH]=CC(=O)C=C + [CH2]O | 4.228 |
| O-H | C=CC(=O)C=CC[O] + [H] | 4.569 |
| C-H | C=CC(=O)C=[C]CO + [H] | 4.606 |
| C-H | C=[C]C(=O)C=CCO + [H] | 4.659 |
| C-H | C=CC(=O)[C]=CCO + [H] | 4.669 |
| C-H | [CH]=CC(=O)C=CCO + [H] | 4.776 |

**NC(=O)c1cccnn1**

| bond | radicals formed | enthalpy of homolysis (eV) |
| --- | --- | --- |
| C-C | N[C]=O + [c]1cccnn1 | 4.392 |
| C-N | [NH2] + O=[C]c1cccnn1 | 4.613 |
| C-H | NC(=O)c1cc[c]nn1 + [H] | 4.752 |
| C-H | NC(=O)c1c[c]cnn1 + [H] | 4.858 |
| C-H | NC(=O)c1[c]ccnn1 + [H] | 4.961 |
| N-H | [NH]C(=O)c1cccnn1 + [H] | 5.075 |

**c1cscn1**

| bond | radicals formed | enthalpy of homolysis (eV) |
| --- | --- | --- |
| C-H | [c]1nccs1 + [H] | 4.842 |
| C-H | [c]1cscn1 + [H] | 4.968 |
| C-H | [c]1cncs1 + [H] | 5.155 |

**c1cc(C2CCC2)ccn1**

| bond | radicals formed | enthalpy of homolysis (eV) |
| --- | --- | --- |
| C-H | c1cc([C]2CCC2)ccn1 + [H] | 3.749 |
| C-H | [CH]1CC(c2ccncc2)C1 + [H] | 4.345 |
| C-H | [CH]1CCC1c1ccncc1 + [H] | 4.352 |
| C-C | [c]1ccncc1 + [CH]1CCC1 | 4.499 |
| C-H | [c]1cc(C2CCC2)ccn1 + [H] | 4.646 |
| C-H | [c]1cnccc1C1CCC1 + [H] | 4.883 |

**N#CCNC(=O)CF**

| bond | radicals formed | enthalpy of homolysis (eV) |
| --- | --- | --- |
| C-H | N#C[CH]NC(=O)CF + [H] | 3.693 |
| C-N | [CH2]C#N + [NH]C(=O)CF | 3.851 |
| C-C | N#CCN[C]=O + [CH2]F | 3.908 |
| C-H | N#CCNC(=O)[CH]F + [H] | 4.140 |
| C-N | N#CC[NH] + O=[C]CF | 4.315 |
| C-F | [CH2]C(=O)NCC#N + [F] | 4.691 |
| C-C | [C]#N + [CH2]NC(=O)CF | 4.751 |
| N-H | N#CC[N]C(=O)CF + [H] | 4.884 |

**COC(=O)CNS(=O)(=O)CC(F)(F)F**

| bond | radicals formed | enthalpy of homolysis (eV) |
| --- | --- | --- |
| C-S | COC(=O)CN[S](=O)=O + [CH2]C(F)(F)F | 3.080 |
| N-S | COC(=O)C[NH] + O=[S](=O)CC(F)(F)F | 3.324 |
| C-N | [CH2]C(=O)OC + [NH]S(=O)(=O)CC(F)(F)F | 3.762 |
| C-H | COC(=O)[CH]NS(=O)(=O)CC(F)(F)F + [H] | 3.780 |
| C-C | CO[C]=O + [CH2]NS(=O)(=O)CC(F)(F)F | 3.851 |
| C-O | [CH3] + [O]C(=O)CNS(=O)(=O)CC(F)(F)F | 3.941 |
| C-C | [CH2]S(=O)(=O)NCC(=O)OC + F[C](F)F | 4.198 |
| C-H | [CH2]OC(=O)CNS(=O)(=O)CC(F)(F)F + [H] | 4.346 |
| C-O | C[O] + O=[C]CNS(=O)(=O)CC(F)(F)F | 4.424 |
| C-H | COC(=O)CNS(=O)(=O)[CH]C(F)(F)F + [H] | 4.457 |
| N-H | COC(=O)C[N]S(=O)(=O)CC(F)(F)F + [H] | 4.608 |
| C-F | COC(=O)CNS(=O)(=O)C[C](F)F + [F] | 5.474 |